Reaction enthalpies from bond strengths, computed (isolated molecules, 298.15 K, bond dissociation enthalpies in kJ/mol, from a machine-learned potential, ±2 kJ/mol)

CC(C)(C)C1CC(=O)N(F)C1 + methane (C) -> ethane (CC) + CC(C)C1CC(=O)N(F)C1: ΔH 15.6 kJ/mol
  broken: C-C in CC(C)(C)C1CC(=O)N(F)C1 363.8, C-H in methane (C) 438.0
  formed: C-C in ethane (CC) 376.5, C-H in CC(C)C1CC(=O)N(F)C1 409.7

CC(C)(C)C1CC(=O)N(O)C1 + methane (C) -> CC1CC(=O)N(O)C1 + isobutane (CC(C)C): ΔH 16.3 kJ/mol
  broken: C-C in CC(C)(C)C1CC(=O)N(O)C1 355.6, C-H in methane (C) 438.0
  formed: C-C in CC1CC(=O)N(O)C1 372.4, C-H in isobutane (CC(C)C) 404.9